Conformers (calculated, isolated molecules, atoms numbered as in the SMILES, hydrogens last, ±0.004 eV):

C=C(C)C[C@](N)(Cl)C#N

{"conformer": "1", "shape": "C1-C2-C4-C5 -88°; C2-C4-C5-N6 56°; C4-C5-N6-H17 -55°", "delta_e_ev": 0.000}
{"conformer": "2", "shape": "C1-C2-C4-C5 121°; C2-C4-C5-N6 -47°; C4-C5-N6-H17 -49°", "delta_e_ev": 0.026}
{"conformer": "3", "shape": "C1-C2-C4-C5 -95°; C2-C4-C5-N6 -63°; C4-C5-N6-H17 -59°", "delta_e_ev": 0.032}
{"conformer": "4", "shape": "C1-C2-C4-C5 -122°; C2-C4-C5-N6 171°; C4-C5-N6-H17 -60°", "delta_e_ev": 0.046}
{"conformer": "5", "shape": "C1-C2-C4-C5 85°; C2-C4-C5-N6 46°; C4-C5-N6-H17 -61°", "delta_e_ev": 0.047}

C=C[C@](N)(C#N)CB(O)O

{"conformer": "1", "shape": "C1-C2-C3-N4 122°; C2-C3-N4-H14 -175°; C2-C3-C7-B8 -61°; C3-C7-B8-O9 152°; C7-B8-O9-H18 177°; hydrogen bond O10-H···N4 1.95 Å", "delta_e_ev": 0.000}
{"conformer": "2", "shape": "C1-C2-C3-N4 -9°; C2-C3-N4-H14 -175°; C2-C3-C7-B8 -65°; C3-C7-B8-O9 151°; C7-B8-O9-H18 177°; hydrogen bond O10-H···N4 1.96 Å", "delta_e_ev": 0.041}
{"conformer": "3", "shape": "C1-C2-C3-N4 120°; C2-C3-N4-H14 58°; C2-C3-C7-B8 -63°; C3-C7-B8-O9 -8°; C7-B8-O9-H18 -178°; hydrogen bond N4-H···O9 2.21 Å", "delta_e_ev": 0.215}
{"conformer": "4", "shape": "C1-C2-C3-N4 135°; C2-C3-N4-H14 -66°; C2-C3-C7-B8 -63°; C3-C7-B8-O9 -108°; C7-B8-O9-H18 -179°", "delta_e_ev": 0.220}
{"conformer": "5", "shape": "C1-C2-C3-N4 124°; C2-C3-N4-H14 -178°; C2-C3-C7-B8 -175°; C3-C7-B8-O9 -43°; C7-B8-O9-H18 -5°", "delta_e_ev": 0.244}

C=C[C@](N)(C#N)CC(C)(C)C

{"conformer": "1", "shape": "C1-C2-C3-N4 125°; C2-C3-N4-H15 -175°; C2-C3-C7-C8 -169°; C3-C7-C8-C9 -45°", "delta_e_ev": 0.000}
{"conformer": "2", "shape": "C1-C2-C3-N4 -18°; C2-C3-N4-H15 -64°; C2-C3-C7-C8 51°; C3-C7-C8-C9 49°", "delta_e_ev": 0.032}
{"conformer": "3", "shape": "C1-C2-C3-N4 -13°; C2-C3-N4-H15 -176°; C2-C3-C7-C8 -175°; C3-C7-C8-C9 -165°", "delta_e_ev": 0.043}
{"conformer": "4", "shape": "C1-C2-C3-N4 130°; C2-C3-N4-H15 -179°; C2-C3-C7-C8 -74°; C3-C7-C8-C9 168°", "delta_e_ev": 0.053}
{"conformer": "5", "shape": "C1-C2-C3-N4 -3°; C2-C3-N4-H15 -64°; C2-C3-C7-C8 -54°; C3-C7-C8-C9 75°", "delta_e_ev": 0.061}

C=C[C@](N)(C#N)CCCO

{"conformer": "1", "shape": "C1-C2-C3-N4 -11°; C2-C3-N4-H14 -175°; C2-C3-C7-C8 -55°; C3-C7-C8-C9 -75°; C7-C8-C9-O10 80°; hydrogen bond O10-H···N4 1.91 Å", "delta_e_ev": 0.000}
{"conformer": "2", "shape": "C1-C2-C3-N4 110°; C2-C3-N4-H14 -179°; C2-C3-C7-C8 75°; C3-C7-C8-C9 -66°; C7-C8-C9-O10 -53°", "delta_e_ev": 0.053}
{"conformer": "3", "shape": "C1-C2-C3-N4 -12°; C2-C3-N4-H14 -60°; C2-C3-C7-C8 177°; C3-C7-C8-C9 -177°; C7-C8-C9-O10 62°", "delta_e_ev": 0.061}
{"conformer": "4", "shape": "C1-C2-C3-N4 122°; C2-C3-N4-H14 177°; C2-C3-C7-C8 51°; C3-C7-C8-C9 65°; C7-C8-C9-O10 169°", "delta_e_ev": 0.078}
{"conformer": "5", "shape": "C1-C2-C3-N4 -12°; C2-C3-N4-H14 -178°; C2-C3-C7-C8 178°; C3-C7-C8-C9 -175°; C7-C8-C9-O10 -177°", "delta_e_ev": 0.079}

C=C[C@](N)(C#N)CN

{"conformer": "1", "shape": "C1-C2-C3-N4 -11°; C2-C3-N4-H12 170°; C2-C3-C7-N8 178°; C3-C7-N8-H16 162°", "delta_e_ev": 0.000}
{"conformer": "2", "shape": "C1-C2-C3-N4 -13°; C2-C3-N4-H12 -59°; C2-C3-C7-N8 177°; C3-C7-N8-H16 66°", "delta_e_ev": 0.061}
{"conformer": "3", "shape": "C1-C2-C3-N4 -15°; C2-C3-N4-H12 -62°; C2-C3-C7-N8 61°; C3-C7-N8-H16 -63°", "delta_e_ev": 0.082}
{"conformer": "4", "shape": "C1-C2-C3-N4 -8°; C2-C3-N4-H12 -60°; C2-C3-C7-N8 62°; C3-C7-N8-H16 77°", "delta_e_ev": 0.093}
{"conformer": "5", "shape": "C1-C2-C3-N4 129°; C2-C3-N4-H12 173°; C2-C3-C7-N8 64°; C3-C7-N8-H16 -55°", "delta_e_ev": 0.135}

C=C[C@](N)(C#N)CP(C)C

{"conformer": "1", "shape": "C1-C2-C3-N4 125°; C2-C3-N4-H14 176°; C2-C3-C7-P8 -178°; C3-C7-P8-C9 163°", "delta_e_ev": 0.000}
{"conformer": "2", "shape": "C1-C2-C3-N4 117°; C2-C3-N4-H14 -63°; C2-C3-C7-P8 55°; C3-C7-P8-C9 84°", "delta_e_ev": 0.078}
{"conformer": "3", "shape": "C1-C2-C3-N4 -14°; C2-C3-N4-H14 179°; C2-C3-C7-P8 60°; C3-C7-P8-C9 -164°", "delta_e_ev": 0.095}
{"conformer": "4", "shape": "C1-C2-C3-N4 -13°; C2-C3-N4-H14 -175°; C2-C3-C7-P8 -174°; C3-C7-P8-C9 104°", "delta_e_ev": 0.113}
{"conformer": "5", "shape": "C1-C2-C3-N4 -6°; C2-C3-N4-H14 65°; C2-C3-C7-P8 -65°; C3-C7-P8-C9 98°", "delta_e_ev": 0.123}